**Geometry and vibrations (computed, gas phase, Å, at the energy minimum)**

C=CC[C@@H]1C(=O)NC(=O)[C@@H]1c1ccco1, C11H11NO3:

Harmonic vibrations (cm^-1): 32, 54, 65, 89, 101, 127, 149, 184, 271, 299, 306, 392, 426, 428, 558, 567, 608, 625, 641, 654, 669, 707, 745, 754, 807, 822, 870, 881, 900, 922, 933, 941, 943, 955, 1016, 1028, 1038, 1097, 1105, 1148, 1181, 1200, 1218, 1226, 1243, 1278, 1280, 1317, 1325, 1339, 1357, 1374, 1381, 1422, 1461, 1496, 1548, 1647, 1697, 1805, 1847, 3027, 3050, 3105, 3120, 3135, 3145, 3236, 3261, 3271, 3294, 3624
Zero-point energy: 537 kJ/mol
Entropy at 298.15 K (vibrations below 60 cm^-1 counted as 60): 482.0 J/(mol K)
Rotational constants (GHz): 0.748, 0.613, 0.432

26
C=CC[C@@H]1C(=O)NC(=O)[C@@H]1c1ccco1 C11H11NO3
C 2.7176 0.1366 1.2777
C 1.5742 0.1970 1.9577
C 0.3527 -0.6066 1.6359
C -0.8261 0.2834 1.2618
C -2.1595 -0.4483 1.2653
O -2.5182 -1.3202 2.0131
N -2.9355 0.1175 0.2673
C -2.2649 1.0160 -0.5409
O -2.7563 1.6582 -1.4303
C -0.7932 0.9901 -0.1121
C -0.0079 0.2812 -1.1569
C 1.0600 0.6244 -1.9164
C 1.3484 -0.5119 -2.7408
C 0.4295 -1.4525 -2.4195
O -0.4121 -0.9877 -1.4548
H 3.5704 0.7374 1.5590
H 2.8256 -0.5183 0.4229
H 1.4962 0.8705 2.8058
H 0.5637 -1.3102 0.8311
H 0.0473 -1.1912 2.5060
H -0.9359 1.0532 2.0328
H -3.8986 -0.1348 0.1155
H -0.4237 2.0108 -0.0531
H 1.5788 1.5658 -1.8877
H 2.1288 -0.6096 -3.4737
H 0.2386 -2.4508 -2.7658

CC#C[C@@H]1C(=O)NC(=O)[C@@H]1Cl, C7H6ClNO2:

Harmonic vibrations (cm^-1): 27, 42, 64, 103, 137, 205, 227, 264, 321, 374, 423, 449, 525, 594, 640, 659, 697, 718, 765, 869, 894, 936, 1044, 1057, 1059, 1184, 1196, 1225, 1238, 1293, 1339, 1367, 1378, 1420, 1491, 1491, 1820, 1861, 2334, 3020, 3053, 3130, 3131, 3155, 3623
Zero-point energy: 316 kJ/mol
Entropy at 298.15 K (vibrations below 60 cm^-1 counted as 60): 438.7 J/(mol K)
Rotational constants (GHz): 1.493, 0.704, 0.524

17
CC#C[C@@H]1C(=O)NC(=O)[C@@H]1Cl C7H6ClNO2
C -0.0582 0.1027 3.5741
C 0.1658 0.1653 2.1347
C 0.3338 0.2143 0.9432
C 0.5243 0.2833 -0.4920
C -0.5053 1.1520 -1.2278
O -1.0242 2.1632 -0.8498
N -0.6727 0.5756 -2.4784
C -0.0425 -0.6425 -2.6462
O 0.0362 -1.2662 -3.6684
C 0.5009 -1.0384 -1.2746
Cl -0.6416 -2.2160 -0.5944
H -0.4966 -0.8545 3.8490
H 0.8773 0.2211 4.1167
H -0.7381 0.8931 3.8851
H 1.4871 0.7596 -0.7090
H -1.2116 1.0137 -3.2081
H 1.4654 -1.5264 -1.3539